Computed bond dissociation enthalpy by substituent (gas phase, 298.15 K, ±0.5 kcal/mol)

substituent      molecule                  product                           bond dissociation enthalpy (kcal/mol)
hydroxymethyl    NC(N)C(=O)NCCO            NC(N)C(=O)[N]CCO + [H]            109.7
H                CNC(=O)C(N)N              C[N]C(=O)C(N)N + [H]              110.2
methoxycarbonyl  COC(=O)CNC(=O)C(N)N       COC(=O)C[N]C(=O)C(N)N + [H]       110.7
carbamoyl        NC(=O)CNC(=O)C(N)N        NC(=O)C[N]C(=O)C(N)N + [H]        110.9
mercapto         NC(N)C(=O)NCS             NC(N)C(=O)[N]CS + [H]             111.4
cyano            N#CCNC(=O)C(N)N           N#CC[N]C(=O)C(N)N + [H]           112.2
bromo            NC(N)C(=O)NCBr            NC(N)C(=O)[N]CBr + [H]            112.5
chloro           NC(N)C(=O)NCCl            NC(N)C(=O)[N]CCl + [H]            112.9
nitro            NC(N)C(=O)NC[N+](=O)[O-]  NC(N)C(=O)[N]C[N+](=O)[O-] + [H]  113.0
carboxy          NC(N)C(=O)NCC(=O)O        NC(N)C(=O)[N]CC(=O)O + [H]        113.3
acetamido        CC(=O)NCNC(=O)C(N)N       CC(=O)NC[N]C(=O)C(N)N + [H]       113.5
acetoxy          CC(=O)OCNC(=O)C(N)N       CC(=O)OC[N]C(=O)C(N)N + [H]       113.5